## Electron affinities of radicals (computed, gas phase, 298.15 K, from a machine-learned potential, ±0.5 kcal/mol)

radical	anion	electron affinity (kcal/mol)
[CH2]C(=O)OCC#CCC	[CH2-]C(=O)OCC#CCC	42.2
CCC#C[CH]C(=O)O	CCC#C[CH-]C(=O)O	44.7
CCC#CCC[O]	CCC#CCC[O-]	45.8
CCC#CCC([O])=O	CCC#CCC(=O)[O-]	81.1